Isomers, calculated (isolated molecules, 298.15 K):

**C7H9BrN2O (±2 kJ/mol)**

isomer: relative enthalpy (kJ/mol)
C=Cc1[nH]c(O)c(NC)c1Br: 124
Cc1cnc(Br)c(CCO)n1: 39
O/N=C/Cc1c[nH]c(CBr)c1: 187
N[C@@](O)(Br)Cc1ccncc1: 0
CCc1cc(OC)nc(Br)n1: 25
N[C@@](O)(CBr)c1ccncc1: 10

**C12H19BrF3N2P (±1.2 kJ/mol)**

CN(C)[C@@]1(Br)CCC[C@H]([P@@](C)CC#N)[C@@H]1C(F)(F)F: 13
CN(C)[C@@]1(Br)CCC[C@@H]([P@@](C)CC#N)[C@@H]1C(F)(F)F: 11
CN(C)[C@@]1(Br)CCC[C@@H]([P@](C)CC#N)[C@H]1C(F)(F)F: 0
CN(C)[C@@]1(Br)CCC[C@@H]([P@@](C)CC#N)[C@H]1C(F)(F)F: 0

**C8H7F3O3 (±1 kJ/mol)**

C#CC/C(O)=C/C(=O)COC(F)(F)F: 0
C#CC/C(O)=C\C(=O)COC(F)(F)F: 33